Distorted molecules, calculated positions (Å), relaxed positions (Å), forces (eV/Å, ±0.009) and work on the way back, half of force times distance (eV). Atoms in the order of the SMILES, hydrogens last

**CS(=O)(=O)[C@H](N)CC(F)F**

Positions:
C1 1.39 -1.14 -1.71
S2 0.12 -1.51 -0.81
O3 -1.18 -1.37 -1.48
O4 0.33 -2.78 -0.29
C5 0.20 -0.21 0.47
N6 -1.14 -0.64 1.48
C7 -0.23 1.00 0.08
C8 -0.28 2.33 1.21
F9 1.06 2.18 1.44
F10 -0.67 3.32 0.70
H11 1.56 -1.93 -2.61
H12 1.12 -0.10 -2.32
H13 2.27 -1.01 -1.30
H14 0.82 -0.20 0.94
H15 -1.89 -1.02 1.01
H16 -0.69 -1.60 1.90
H17 0.04 1.34 -0.71
H18 -1.55 1.00 -0.37
H19 -0.81 1.96 1.94

Relaxed positions:
C1 1.33 -1.04 -1.82
S2 -0.02 -1.50 -0.78
O3 -1.24 -1.36 -1.52
O4 0.31 -2.76 -0.17
C5 -0.05 -0.28 0.56
N6 -1.01 -0.70 1.55
C7 -0.40 1.10 0.04
C8 -0.29 2.14 1.13
F9 1.01 2.22 1.54
F10 -0.62 3.35 0.63
H11 1.40 -1.83 -2.56
H12 1.12 -0.09 -2.31
H13 2.24 -1.00 -1.23
H14 0.95 -0.29 1.00
H15 -1.93 -0.80 1.13
H16 -0.75 -1.61 1.93
H17 0.26 1.41 -0.77
H18 -1.42 1.10 -0.34
H19 -0.90 1.93 2.00

Forces:
C1 -0.68 2.10 -9.74
S2 -5.79 1.57 1.04
O3 2.05 0.67 0.36
O4 1.11 -3.30 2.25
C5 -25.66 -5.77 -13.33
N6 6.68 -2.24 2.49
C7 -10.81 4.44 4.92
C8 5.45 -11.96 -3.11
F9 1.00 2.24 1.35
F10 -2.11 8.44 -3.69
H11 -0.75 1.60 2.14
H12 0.74 -2.61 1.56
H13 3.92 0.49 2.64
H14 22.95 -0.46 16.92
H15 -1.70 -0.62 -2.33
H16 -1.58 2.77 -0.72
H17 4.28 4.35 -8.88
H18 3.47 -0.50 1.51
H19 -2.58 -1.21 4.62

Work:
C1 0.66
S2 0.43
O3 -0.07
O4 0.09
C5 2.81
N6 0.59
C7 1.04
C8 1.23
F9 0.09
F10 0.20
H11 0.19
H12 -0.01
H13 0.04
H14 2.02
H15 -0.17
H16 0.02
H17 0.89
H18 0.22
H19 0.27

Sum of the work: 10.56 eV. Energy above the relaxed shape: 10.42 eV

**O=C1N[C@H]([SiH3])[C@@H]1C1CC1**

Positions:
O1 -1.42 1.48 -1.74
C2 -1.31 1.19 -0.62
N3 -1.12 1.71 0.60
C4 -0.81 0.49 1.25
Si5 0.85 0.33 2.14
C6 -1.05 -0.36 -0.04
C7 0.14 -1.10 -0.59
C8 0.34 -1.14 -2.10
C9 1.35 -0.45 -1.23
H10 -1.14 2.69 0.89
H11 -1.70 0.22 2.04
H12 1.19 -1.08 2.49
H13 0.67 1.06 3.38
H14 1.95 0.87 1.30
H15 -1.98 -0.84 -0.05
H16 0.34 -1.95 -0.11
H17 0.59 -2.12 -2.53
H18 -0.31 -0.53 -2.79
H19 2.22 -0.88 -1.07
H20 1.30 0.64 -1.30

Relaxed positions:
O1 -1.42 1.54 -1.77
C2 -1.24 1.09 -0.67
N3 -1.13 1.68 0.56
C4 -0.85 0.44 1.30
Si5 0.82 0.35 2.16
C6 -1.04 -0.31 -0.06
C7 0.10 -1.12 -0.61
C8 0.32 -1.19 -2.09
C9 1.30 -0.45 -1.22
H10 -1.15 2.65 0.83
H11 -1.65 0.20 2.01
H12 1.13 -1.05 2.50
H13 0.73 1.14 3.41
H14 1.88 0.93 1.32
H15 -1.97 -0.88 -0.08
H16 0.30 -2.04 -0.06
H17 0.63 -2.13 -2.51
H18 -0.33 -0.58 -2.71
H19 2.27 -0.89 -1.04
H20 1.29 0.63 -1.28

Forces:
O1 -0.78 2.30 -2.67
C2 1.23 -4.62 0.66
N3 -0.26 2.13 -0.32
C4 -1.86 -2.62 3.73
Si5 -0.08 -0.31 -0.57
C6 1.90 4.18 0.06
C7 -1.43 3.02 -2.66
C8 -0.41 -0.36 -0.93
C9 -4.94 2.60 -0.77
H10 0.11 -0.50 0.01
H11 2.03 0.53 -1.33
H12 -0.21 0.17 -0.12
H13 0.19 0.37 0.46
H14 -0.13 0.08 0.24
H15 -1.34 -1.31 0.06
H16 0.75 -3.35 1.72
H17 0.00 0.56 0.30
H18 0.81 -0.65 1.31
H19 4.09 -1.85 0.73
H20 0.33 -0.36 0.06

Work:
O1 0.11
C2 0.26
N3 -0.02
C4 0.20
Si5 -0.01
C6 0.11
C7 0.03
C8 0.01
C9 0.12
H10 0.01
H11 0.07
H12 0.01
H13 0.03
H14 0.01
H15 0.02
H16 0.18
H17 0.00
H18 0.06
H19 0.12
H20 0.00

Sum of the work: 1.30 eV. Energy above the relaxed shape: 1.33 eV